Computed bond dissociation enthalpies (isolated molecules, 298.15 K, some bonds left out, machine-learned potential, ±1.9 kJ/mol)

CCN(C)N=O

bond: radicals formed, bond dissociation enthalpy (kJ/mol)
N-N: CC[N]C + [N]=O, 192.0
C-N: CC[N]N=O + methyl radical ([CH3]), 285.9
C-N: ethyl radical ([CH2]C) + C[N]N=O, 289.2
C-C: methyl radical ([CH3]) + [CH2]N(C)N=O, 332.5
C-H: C[CH]N(C)N=O + hydrogen atom ([H]), 370.9
C-H: [CH2]CN(C)N=O + hydrogen atom ([H]), 427.4

CN(CB(O)O)N=O

N-N: C[N]CB(O)O + [N]=O, 193.2
C-N: C[N]N=O + [CH2]B(O)O, 279.9
C-N: methyl radical ([CH3]) + O=N[N]CB(O)O, 293.9
C-H: CN([CH]B(O)O)N=O + hydrogen atom ([H]), 361.5
C-H: [CH2]N(CB(O)O)N=O + hydrogen atom ([H]), 377.1
C-B: [CH2]N(C)N=O + O[B]O, 397.0
O-H: CN(CB([O])O)N=O + hydrogen atom ([H]), 482.1
B-O: CN(C[B]O)N=O + hydroxyl radical ([OH]), 630.6

CN(CBr)N=O

N-N: C[N]CBr + [N]=O, 188.9
C-Br: [CH2]N(C)N=O + bromine atom ([Br]), 249.0
C-N: C[N]N=O + [CH2]Br, 286.8
C-N: methyl radical ([CH3]) + O=N[N]CBr, 298.7
C-H: [CH2]N(CBr)N=O + hydrogen atom ([H]), 386.9
C-H: CN([CH]Br)N=O + hydrogen atom ([H]), 387.6

CN(CC1CC1)N=O

N-N: C[N]CC1CC1 + [N]=O, 192.6
C-N: C[N]N=O + [CH2]C1CC1, 279.7
C-N: methyl radical ([CH3]) + O=N[N]CC1CC1, 286.8
C-C: [CH2]N(C)N=O + [CH]1CC1, 369.4
C-H: CN([CH]C1CC1)N=O + hydrogen atom ([H]), 374.1
C-H: [CH2]N(CC1CC1)N=O + hydrogen atom ([H]), 374.9
C-H: CN(C[C]1CC1)N=O + hydrogen atom ([H]), 447.9
C-H: CN(CC1[CH]C1)N=O + hydrogen atom ([H]), 456.3

CN(CC1CCC1)N=O

N-N: C[N]CC1CCC1 + [N]=O, 192.0
C-N: methyl radical ([CH3]) + O=N[N]CC1CCC1, 287.2
C-N: C[N]N=O + [CH2]C1CCC1, 287.6
C-C: [CH2]N(C)N=O + [CH]1CCC1, 335.3
C-H: CN([CH]C1CCC1)N=O + hydrogen atom ([H]), 369.4
C-H: [CH2]N(CC1CCC1)N=O + hydrogen atom ([H]), 375.0
C-H: CN(C[C]1CCC1)N=O + hydrogen atom ([H]), 413.3
C-H: CN(CC1C[CH]C1)N=O + hydrogen atom ([H]), 416.7
C-H: CN(CC1[CH]CC1)N=O + hydrogen atom ([H]), 418.4

CN(CC1CO1)N=O

N-N: C[N]CC1CO1 + [N]=O, 194.5
C-N: C[N]N=O + [CH2]C1CO1, 280.6
C-N: methyl radical ([CH3]) + O=N[N]CC1CO1, 293.4
C-C: [CH2]N(C)N=O + [CH]1CO1, 357.8
C-H: [CH2]N(CC1CO1)N=O + hydrogen atom ([H]), 376.7
C-H: CN([CH]C1CO1)N=O + hydrogen atom ([H]), 380.1
C-H: CN(C[C]1CO1)N=O + hydrogen atom ([H]), 429.7
C-H: CN(CC1[CH]O1)N=O + hydrogen atom ([H]), 436.8